**Bonds broken and formed (calculated, isolated molecules, 298.15 K, bond dissociation enthalpies in kJ/mol, ±1.9 kJ/mol)**

COC(C)CCO + water, O -> COC(C)(O)CCO + hydrogen, [H][H]; broken C-H in COC(C)CCO 400, O-H in water, O 496; formed C-O in COC(C)(O)CCO 423, H-H in hydrogen, [H][H] 435; ΔH 896 - 858 = 38 kJ/mol

CP(C)CC(=O)C=CO + bromine, BrBr -> OC=CBr + CP(C)CC(=O)Br; broken C-C in CP(C)CC(=O)C=CO 450, Br-Br in bromine, BrBr 192; formed C-Br in OC=CBr 350, C-Br in CP(C)CC(=O)Br 291; ΔH 642 - 641 = 1 kJ/mol

C=CC=C=CC(C)=O + hydrogen, [H][H] -> acetaldehyde, CC=O + C=C=CC=C; broken C-C in C=CC=C=CC(C)=O 289, H-H in hydrogen, [H][H] 435; formed C-H in acetaldehyde, CC=O 373, C-H in C=C=CC=C 350; ΔH 724 - 723 = 1 kJ/mol